**Proton affinities (computed, isolated molecules, 298.15 K, ±2 kJ/mol)**

O=Cc1cscc1C=O

ion formed: atom, proton affinity (kJ/mol)
- O=Cc1cscc1C=[OH+]: O, 889

CCCC(=O)OCC1CC1

- CCCC(=[OH+])OCC1CC1: O, 852
- CCCC(=O)[OH+]CC1CC1: O, 783

BrC1COC(c2ccccc2)C1

- BrC1C[OH+]C(c2ccccc2)C1: O, 835

[N-]=[N+]=NC(=O)CC(N)=O

- [N-]=[N+]=NC(=O)CC(N)=[OH+]: O, 886

2-acetamidopyridine (CC(=O)Nc1ccccn1)

- CC(=[OH+])Nc1ccccn1: O, 934